Bonds broken and formed (computed, isolated molecules, 298.15 K, bond dissociation enthalpies in kJ/mol, from a machine-learned potential, ±2 kJ/mol):

C#CCC(O)CC(=O)O + Cl (hydrogen chloride) -> C#CCC(O)CCl + O=CO (formic acid): ΔH 59.9 kJ/mol
  broken: C-C in C#CCC(O)CC(=O)O 399.7, Cl-H in Cl (hydrogen chloride) 431.1
  formed: C-Cl in C#CCC(O)CCl 359.3, C-H in O=CO (formic acid) 411.6